**Vibrations, computed (isolated molecules, harmonic)**

OCc1ccc2ccc(C(F)(F)F)nc2c1, C11H8F3NO:

Vibrational wavenumbers, cm⁻¹: 15, 40, 81, 98, 134, 194, 206, 253, 289, 328, 336, 364, 382, 428, 455, 484, 518, 556, 583, 602, 631, 652, 712, 742, 780, 788, 806, 825, 869, 914, 944, 967, 986, 991, 997, 1075, 1110, 1152, 1161, 1199, 1200, 1208, 1217, 1233, 1274, 1321, 1361, 1371, 1374, 1416, 1428, 1473, 1492, 1512, 1552, 1614, 1645, 1678, 3035, 3096, 3179, 3187, 3190, 3200, 3233, 3834
Zero-point energy: 108.6 kcal/mol
Entropy at 298.15 K (vibrations below 60 cm^-1 counted as 60): 477.7 J/(mol K)
Rotational constants (GHz): 1.320, 0.255, 0.225

COC(=O)[C@@H]1NCO[C@@H]2[C@H](CO)CN[C@@H](C(C)(C)C)[C@@H]21, C14H26N2O4:

Vibrational wavenumbers, cm⁻¹: 51, 58, 62, 79, 108, 121, 135, 151, 161, 186, 188, 210, 217, 236, 242, 269, 274, 282, 299, 308, 323, 334, 343, 364, 382, 396, 408, 424, 452, 494, 523, 573, 578, 612, 662, 723, 748, 773, 794, 825, 838, 879, 892, 917, 922, 936, 950, 950, 954, 965, 984, 987, 1030, 1044, 1053, 1060, 1069, 1078, 1096, 1113, 1119, 1159, 1173, 1179, 1185, 1192, 1213, 1214, 1232, 1245, 1252, 1269, 1275, 1288, 1301, 1317, 1321, 1327, 1360, 1364, 1380, 1396, 1396, 1401, 1402, 1404, 1411, 1417, 1425, 1429, 1432, 1478, 1484, 1492, 1495, 1496, 1499, 1504, 1507, 1509, 1511, 1514, 1523, 1526, 1536, 1794, 2990, 3007, 3012, 3026, 3028, 3028, 3029, 3034, 3039, 3041, 3050, 3067, 3078, 3094, 3096, 3102, 3112, 3115, 3130, 3135, 3136, 3151, 3182, 3526, 3562, 3844
Zero-point energy: 256.0 kcal/mol
Entropy at 298.15 K (vibrations below 60 cm^-1 counted as 60): 605.5 J/(mol K)
Rotational constants (GHz): 0.468, 0.282, 0.220

CC(=O)C[C@@H](Br)c1ccc(C(F)(F)F)cc1, C11H10BrF3O:

Vibrational wavenumbers, cm⁻¹: 11, 29, 37, 50, 78, 103, 128, 129, 151, 206, 227, 262, 272, 360, 394, 404, 413, 464, 481, 528, 576, 588, 608, 618, 644, 713, 751, 766, 808, 845, 853, 861, 890, 970, 978, 991, 1037, 1048, 1087, 1096, 1130, 1172, 1177, 1202, 1207, 1211, 1214, 1241, 1320, 1341, 1356, 1359, 1389, 1402, 1452, 1459, 1473, 1485, 1558, 1630, 1668, 1773, 3042, 3046, 3093, 3115, 3145, 3167, 3183, 3197, 3212, 3215
Zero-point energy: 118.8 kcal/mol
Entropy at 298.15 K (vibrations below 60 cm^-1 counted as 60): 539.6 J/(mol K)
Rotational constants (GHz): 0.585, 0.202, 0.168

CN(C)CCCCC#N, C7H14N2:

Vibrational wavenumbers, cm⁻¹: 41, 73, 94, 132, 219, 230, 263, 284, 342, 378, 388, 400, 430, 526, 608, 731, 819, 838, 891, 952, 984, 1026, 1069, 1080, 1095, 1118, 1131, 1176, 1182, 1218, 1269, 1307, 1311, 1327, 1354, 1383, 1406, 1420, 1443, 1472, 1481, 1489, 1491, 1498, 1504, 1513, 1517, 1521, 2294, 2931, 2941, 2947, 3047, 3057, 3058, 3070, 3075, 3084, 3090, 3108, 3118, 3122, 3129
Zero-point energy: 129.4 kcal/mol
Entropy at 298.15 K (vibrations below 60 cm^-1 counted as 60): 417.8 J/(mol K)
Rotational constants (GHz): 2.953, 0.859, 0.792